## Reaction enthalpies from bond strengths (computed, gas phase, 298.15 K, bond dissociation enthalpies in kcal/mol, ±0.5 kcal/mol)

CC(CC=O)CCN + BrBr → NBr + CC(CC=O)CCBr; broken N-C in CC(CC=O)CCN 85.4, Br-Br in BrBr 46.0; formed N-Br in NBr 52.1, C-Br in CC(CC=O)CCBr 70.2; ΔH 131.4 - 122.3 = 9.1 kcal/mol

CC(=O)c1cccc(C(=O)CCl)c1 + [H][H] → CC(=O)c1cccc(C(C)=O)c1 + Cl; broken C-Cl in CC(=O)c1cccc(C(=O)CCl)c1 75.2, H-H in [H][H] 104.1; formed C-H in CC(=O)c1cccc(C(C)=O)c1 96.7, Cl-H in Cl 103.0; ΔH 179.3 - 199.7 = -20.4 kcal/mol

CCc1ccc(N)s1 + C → CCC + Nc1cccs1; broken C-C in CCc1ccc(N)s1 107.0, C-H in C 104.7; formed C-C in CCC 89.0, C-H in Nc1cccs1 117.7; ΔH 211.7 - 206.7 = 5.0 kcal/mol